Bonds broken and formed, calculated (gas phase, 298.15 K, bond dissociation enthalpies in kcal/mol, ±0.5 kcal/mol)

Cc1nnc(P(C)C)[nH]1 + CCl → CC + CP(C)c1nnc(Cl)[nH]1; broken C-C in Cc1nnc(P(C)C)[nH]1 112.2, C-Cl in CCl 83.6; formed C-C in CC 90.0, C-Cl in CP(C)c1nnc(Cl)[nH]1 99.3; ΔH 195.8 - 189.3 = 6.5 kcal/mol

Cc1nnccc1CN + N → NN + Cc1ccnnc1C; broken N-C in Cc1nnccc1CN 73.2, N-H in N 107.2; formed N-N in NN 65.4, C-H in Cc1ccnnc1C 90.7; ΔH 180.4 - 156.1 = 24.3 kcal/mol